Effects of one substituent (calculated, isolated molecules, 298.15 K, from a machine-learned potential, ±2 kJ/mol)

Deprotonation enthalpy:

substituent: molecule | product | deprotonation enthalpy (kJ/mol)
4-aminophenyl: Nc1ccc(CC(=O)C(=O)CF)cc1 | Nc1ccc([CH-]C(=O)C(=O)CF)cc1 | 1403
benzyl: O=C(CF)C(=O)CCc1ccccc1 | O=C([CH-]Cc1ccccc1)C(=O)CF | 1427
methoxymethyl: COCCC(=O)C(=O)CF | COC[CH-]C(=O)C(=O)CF | 1428
aminomethyl: NCCC(=O)C(=O)CF | NC[CH-]C(=O)C(=O)CF | 1434
cyclobutyl: O=C(CF)C(=O)CC1CCC1 | O=C([CH-]C1CCC1)C(=O)CF | 1441
H: CC(=O)C(=O)CF | [CH2-]C(=O)C(=O)CF | 1457

Proton affinity:

substituent: molecule | product | proton affinity (kJ/mol)
H: CC(CN)c1ccc(C(F)(F)F)cc1 | CC(C[NH3+])c1ccc(C(F)(F)F)cc1 | 918
chloro: NCC(CCl)c1ccc(C(F)(F)F)cc1 | [NH3+]CC(CCl)c1ccc(C(F)(F)F)cc1 | 920
ethyl: CCCC(CN)c1ccc(C(F)(F)F)cc1 | CCCC(C[NH3+])c1ccc(C(F)(F)F)cc1 | 923
fluoro: NCC(CF)c1ccc(C(F)(F)F)cc1 | [NH3+]CC(CF)c1ccc(C(F)(F)F)cc1 | 925
fluoromethyl: NCC(CCF)c1ccc(C(F)(F)F)cc1 | [NH3+]CC(CCF)c1ccc(C(F)(F)F)cc1 | 926
ethynyl: C#CCC(CN)c1ccc(C(F)(F)F)cc1 | C#CCC(C[NH3+])c1ccc(C(F)(F)F)cc1 | 934

substituent: molecule | product | proton affinity (kJ/mol)
trifluoromethoxy: O=C(O)CC(=O)OC(F)(F)F | O=C(O)CC(=[OH+])OC(F)(F)F | 802
propargyl: C#CCC(=O)CC(=O)O | C#CCC(=[OH+])CC(=O)O | 844
hydroxymethyl: O=C(O)CC(=O)CO | O=C(O)CC(=[OH+])CO | 844
acetoxy: CC(=O)OC(=O)CC(=O)O | CC(=O)OC(=[OH+])CC(=O)O | 845
4-methylphenyl: Cc1ccc(C(=O)CC(=O)O)cc1 | Cc1ccc(C(=[OH+])CC(=O)O)cc1 | 854
2-hydroxyethyl: O=C(O)CC(=O)CCO | O=C(O)CC(=[OH+])CCO | 866
isopropenyl: C=C(C)C(=O)CC(=O)O | C=C(C)C(=[OH+])CC(=O)O | 872
4-methoxyphenyl: COc1ccc(C(=O)CC(=O)O)cc1 | COc1ccc(C(=[OH+])CC(=O)O)cc1 | 873
amino: NC(=O)CC(=O)O | NC(=[OH+])CC(=O)O | 882
acetamido: CC(=O)NC(=O)CC(=O)O | CC(=O)NC(=[OH+])CC(=O)O | 887
phenyl: O=C(O)CC(=O)c1ccccc1 | O=C(O)CC(=[OH+])c1ccccc1 | 888
4-aminophenyl: Nc1ccc(C(=O)CC(=O)O)cc1 | Nc1ccc(C(=[OH+])CC(=O)O)cc1 | 935